# Geometry and vibrations, calculated (gas phase, Å, at the energy minimum)

## CS(=O)(=O)c1ccc(OC(F)(F)F)c2c1CCCC2, C12H13F3O3S

Frequencies (harmonic, cm-1): 34, 45, 60, 69, 92, 107, 143, 166, 199, 204, 226, 254, 288, 295, 318, 353, 364, 379, 432, 454, 464, 490, 516, 526, 543, 566, 585, 618, 624, 644, 687, 722, 773, 780, 832, 838, 858, 885, 904, 917, 959, 974, 982, 988, 1006, 1059, 1101, 1110, 1152, 1167, 1176, 1198, 1206, 1212, 1221, 1255, 1276, 1289, 1303, 1309, 1312, 1352, 1369, 1374, 1380, 1388, 1402, 1447, 1457, 1462, 1471, 1488, 1495, 1499, 1508, 1622, 1636, 3025, 3033, 3038, 3056, 3062, 3091, 3092, 3098, 3112, 3167, 3178, 3216, 3230
Zero-point energy: 151.9 kcal/mol
Entropy at 298.15 K (vibrations below 60 cm^-1 counted as 60): 554.1 J/(mol K)
Rotational constants (GHz): 0.597, 0.219, 0.175

32
C12H13F3O3S
H -2.341 0.736 0.730
C -1.648 -0.028 1.075
C -2.187 -1.411 0.741
H 3.353 0.824 -0.835
O -1.374 2.672 2.102
H -0.182 -2.625 -0.835
H 1.944 2.759 -0.087
H -2.381 2.429 -0.543
O 2.596 -1.685 -0.763
C -0.264 0.225 0.515
O 0.329 4.060 0.952
F 3.445 -0.954 -2.693
H -2.290 4.160 -0.115
C -1.149 -2.467 1.075
S -0.604 2.972 0.932
H -3.110 -1.576 1.296
C 2.348 0.681 -0.470
C 0.530 -0.855 0.100
C -1.720 3.280 -0.405
C 2.740 -1.908 -2.083
H -2.435 -1.471 -0.322
H -1.140 3.477 -1.302
F 1.567 -1.987 -2.716
H -1.552 -3.471 0.949
H -0.855 -2.365 2.123
C 1.566 1.749 -0.058
H -1.604 0.100 2.158
C 0.282 1.519 0.421
H 0.891 -2.912 0.510
F 3.377 -3.054 -2.230
C 0.063 -2.289 0.176
C 1.806 -0.587 -0.398

## O/N=C\Oc1ccccc1, C7H7NO2

Frequencies (harmonic, cm-1): 47, 64, 136, 215, 293, 391, 418, 420, 503, 539, 587, 622, 704, 731, 772, 841, 879, 896, 920, 954, 984, 1003, 1019, 1045, 1097, 1159, 1174, 1188, 1269, 1321, 1349, 1354, 1402, 1492, 1531, 1642, 1648, 1733, 3188, 3195, 3203, 3210, 3212, 3218, 3848
Zero-point energy: 82.1 kcal/mol
Entropy at 298.15 K (vibrations below 60 cm^-1 counted as 60): 386.8 J/(mol K)
Rotational constants (GHz): 4.413, 0.687, 0.616

17
C7H7NO2
H -0.630 -0.159 2.293
H 1.478 0.935 3.038
C 0.133 0.128 1.584
C 0.885 0.217 -0.714
C -0.071 -0.122 0.234
N -2.768 -1.007 -1.830
C 2.275 1.103 1.050
C -1.854 -0.354 -1.236
O -3.013 -2.231 -1.198
H 0.728 -0.021 -1.757
H -3.706 -2.600 -1.750
O -1.241 -0.772 -0.109
H 3.189 1.583 1.368
H 2.805 1.107 -1.029
C 1.313 0.739 1.988
C 2.057 0.841 -0.297
H -1.580 0.611 -1.637

## CC[C@H](F)Nc1scnc1C, C7H11FN2S

Frequencies (harmonic, cm-1): 20, 58, 97, 113, 130, 191, 199, 231, 243, 328, 368, 414, 461, 514, 533, 579, 649, 666, 689, 775, 808, 824, 866, 908, 948, 972, 1022, 1032, 1066, 1097, 1173, 1209, 1237, 1286, 1289, 1336, 1358, 1377, 1408, 1416, 1420, 1455, 1489, 1491, 1494, 1506, 1514, 1519, 1610, 3044, 3046, 3049, 3085, 3102, 3116, 3121, 3135, 3149, 3222, 3541
Zero-point energy: 111.5 kcal/mol
Entropy at 298.15 K (vibrations below 60 cm^-1 counted as 60): 449.6 J/(mol K)
Rotational constants (GHz): 1.591, 0.656, 0.482

22
C7H11FN2S
C 2.220 -1.357 0.058
H 1.329 1.104 -0.096
H -2.998 2.318 -2.858
C 1.785 -1.799 1.447
N -2.763 1.742 -0.856
C -1.757 1.198 -0.092
C 1.076 -0.793 -0.750
C -0.588 0.959 -0.761
S -0.756 1.434 -2.425
H 0.997 -2.549 1.387
H 0.244 -1.493 -0.830
C -2.001 0.922 1.353
H 2.634 -2.195 -0.501
H -2.234 1.847 1.878
H 2.621 -2.236 1.991
H -1.126 0.465 1.806
H 3.003 -0.597 0.119
H -2.855 0.256 1.467
N 0.591 0.422 -0.207
F 1.540 -0.605 -2.070
H 1.403 -0.958 2.022
C -2.365 1.915 -2.083

## CC(=O)C[C@](N)(C#N)C(N)=O, C6H9N3O2

Frequencies (harmonic, cm-1): 37, 71, 92, 121, 134, 164, 227, 288, 303, 315, 343, 375, 431, 438, 474, 486, 566, 593, 619, 660, 727, 778, 819, 875, 911, 973, 997, 1044, 1109, 1136, 1164, 1207, 1271, 1314, 1376, 1396, 1407, 1452, 1473, 1484, 1599, 1653, 1766, 1779, 2291, 3043, 3054, 3116, 3128, 3168, 3489, 3586, 3587, 3732
Zero-point energy: 98.1 kcal/mol
Entropy at 298.15 K (vibrations below 60 cm^-1 counted as 60): 446.2 J/(mol K)
Rotational constants (GHz): 1.591, 0.879, 0.798

20
C6H9N3O2
O -1.610 -0.672 0.966
C 0.244 0.153 -0.987
N -0.669 2.405 -0.925
H 0.685 -2.171 2.515
H 0.675 -0.457 2.906
H -1.679 -0.422 -1.164
H -1.186 2.091 -1.726
C 0.591 -0.895 0.081
C -0.445 -0.928 1.190
H -0.758 -0.857 -2.457
H 1.571 -0.684 0.504
N -0.944 -0.117 -1.793
H 0.633 -1.882 -0.386
C 0.055 -1.283 2.557
C 0.095 1.522 -0.265
O 0.665 1.728 0.788
H -0.831 3.305 -0.514
N 2.295 0.329 -2.622
C 1.391 0.272 -1.904
H -0.778 -1.436 3.235

## CN(C)[C@H](CN)CC1CCC1, C9H20N2

Frequencies (harmonic, cm-1): 32, 69, 77, 97, 149, 167, 193, 247, 255, 257, 281, 312, 332, 404, 415, 467, 521, 548, 641, 763, 778, 793, 843, 905, 915, 932, 938, 958, 986, 1003, 1048, 1058, 1072, 1089, 1117, 1124, 1133, 1163, 1177, 1190, 1203, 1222, 1254, 1258, 1265, 1273, 1284, 1296, 1307, 1327, 1351, 1383, 1388, 1410, 1418, 1443, 1471, 1481, 1485, 1490, 1493, 1500, 1506, 1513, 1518, 1525, 1671, 2946, 2962, 3010, 3014, 3039, 3042, 3045, 3052, 3063, 3068, 3068, 3078, 3093, 3107, 3113, 3116, 3127, 3130, 3484, 3567
Zero-point energy: 180.6 kcal/mol
Entropy at 298.15 K (vibrations below 60 cm^-1 counted as 60): 466.8 J/(mol K)
Rotational constants (GHz): 1.628, 0.599, 0.530

31
C9H20N2
H -2.533 1.104 -2.126
H -0.675 -2.593 -1.245
N -1.781 -0.817 -0.798
H -0.988 -1.509 -2.613
C 2.819 -0.021 1.265
H 1.131 -0.905 -1.011
H 2.639 -1.029 1.642
H -3.203 -1.969 0.193
H 0.639 2.106 1.889
C -2.339 -1.349 0.430
C -1.406 -1.902 -1.689
H -1.058 0.772 0.278
C -0.554 1.066 -1.768
C 1.117 1.128 1.895
H -1.630 -1.968 1.000
C 1.561 0.515 0.544
H 3.765 -0.006 0.727
C 2.585 1.035 2.365
H 2.772 0.749 3.397
H 0.485 0.424 2.439
C 0.635 -0.471 -0.137
H 1.852 1.315 -0.139
H -2.297 -2.475 -1.941
H 3.126 1.955 2.149
H 0.450 -1.296 0.559
N -1.768 1.769 -2.157
H -2.670 -0.531 1.068
C -0.703 0.150 -0.552
H -0.209 0.475 -2.620
H -1.987 2.478 -1.469
H 0.226 1.802 -1.573

## C[Si](C)(CS(C)(=O)=O)[C@H]1CCCCN1, C9H21NO2SSi

Frequencies (harmonic, cm-1): 22, 65, 70, 96, 105, 123, 155, 161, 170, 179, 187, 195, 215, 251, 268, 283, 315, 336, 348, 368, 448, 458, 484, 521, 528, 635, 672, 696, 709, 721, 761, 767, 801, 817, 826, 835, 852, 866, 884, 903, 937, 965, 969, 982, 1027, 1067, 1077, 1105, 1131, 1139, 1152, 1163, 1175, 1236, 1242, 1287, 1294, 1300, 1320, 1344, 1352, 1357, 1366, 1382, 1388, 1389, 1418, 1458, 1461, 1463, 1464, 1467, 1474, 1481, 1488, 1492, 1503, 1531, 2952, 3011, 3019, 3022, 3028, 3028, 3029, 3047, 3062, 3068, 3071, 3079, 3083, 3106, 3110, 3116, 3121, 3131, 3168, 3176, 3478
Zero-point energy: 188.5 kcal/mol
Entropy at 298.15 K (vibrations below 60 cm^-1 counted as 60): 552.2 J/(mol K)
Rotational constants (GHz): 0.691, 0.432, 0.348

35
C9H21NO2SSi
C 0.620 1.842 -0.175
H 1.215 3.676 0.810
H -1.883 -2.242 -0.990
C 1.105 0.392 -0.277
C 2.268 0.545 1.843
C 1.162 -2.200 -1.881
H -1.386 0.852 -2.462
O -1.702 0.008 1.660
H 0.589 -2.973 -2.395
C 1.822 1.992 2.026
C 1.590 2.661 0.675
H 2.566 2.543 2.606
N 1.339 -0.242 1.030
Si 0.083 -0.781 -1.334
C -1.287 -1.632 -0.307
H 0.449 -0.265 1.520
H -0.374 1.863 0.281
C -0.689 0.082 -2.790
H 2.546 2.740 0.146
H 0.527 2.279 -1.172
H -4.168 -2.104 0.347
H 0.890 2.002 2.599
H 2.382 0.050 2.808
H 0.081 0.549 -3.407
O -3.004 0.317 -0.427
S -2.393 -0.560 0.531
H 1.656 -2.650 -1.020
H 3.244 0.520 1.348
H 1.934 -1.847 -2.566
H -4.340 -0.969 1.713
H -0.826 -2.277 0.444
C -3.655 -1.618 1.172
H -3.207 -2.342 1.847
H -1.236 -0.622 -3.418
H 2.083 0.410 -0.783